# Conformers, calculated (gas phase, atoms numbered as in the SMILES, hydrogens last, machine-learned potential, ±0.1 kcal/mol)

## CC(=O)c1nc(C(=O)O)c[nH]1

conformer	shape	ΔE (kcal/mol)
1	C1-C2-C4-N5 0°; N5-C6-C7-O8 180°; C6-C7-O9-H15 0°; hydrogen bond O9-H···N5 2.12 Å	0.00
2	C1-C2-C4-N5 0°; N5-C6-C7-O8 180°; C6-C7-O9-H15 180°	1.09
3	C1-C2-C4-N5 0°; N5-C6-C7-O8 0°; C6-C7-O9-H15 -180°	1.69
4	C1-C2-C4-N5 -180°; N5-C6-C7-O8 180°; C6-C7-O9-H15 0°; hydrogen bond O9-H···N5 2.11 Å	7.29

## CC(=O)c1nc(C(C)(C)C)c[nH]1

conformer	shape	ΔE (kcal/mol)
1	C1-C2-C4-N5 0°; N5-C6-C7-C8 180°	0.00
2	C1-C2-C4-N5 0°; N5-C6-C7-C8 -1°	1.69
3	C1-C2-C4-N5 -180°; N5-C6-C7-C8 -59°	7.78

## CC(=O)c1nc(CO)c[nH]1

conformer	shape	ΔE (kcal/mol)
1	C1-C2-C4-N5 0°; N5-C6-C7-O8 -58°; C6-C7-O8-H16 49°	0.00
2	C1-C2-C4-N5 1°; N5-C6-C7-O8 -164°; C6-C7-O8-H16 67°	0.80
3	C1-C2-C4-N5 0°; N5-C6-C7-O8 179°; C6-C7-O8-H16 178°	0.87
4	C1-C2-C4-N5 178°; N5-C6-C7-O8 -48°; C6-C7-O8-H16 43°	7.57